## Computed electron affinities of radicals (isolated molecules, 298.15 K, ±0.5 kcal/mol)

radical,anion,electron affinity (kcal/mol)
CC(C)(C[NH])C[N+](=O)[O-],CC(C)(C[NH-])C[N+](=O)[O-],31.3
CSC=CC(C)[O],CSC=CC(C)[O-],51.6
C=CC=C([CH]C(=O)O)C(=O)C(F)(F)F,C=CC=C([CH-]C(=O)O)C(=O)C(F)(F)F,57.9
C=CC=C(CC([O])=O)C(=O)C(F)(F)F,C=CC=C(CC(=O)[O-])C(=O)C(F)(F)F,95.2